## Computed conformers of COC(=O)N(OC)C(=O)O (isolated molecules, atoms numbered as in the SMILES, hydrogens last, machine-learned potential, ±0.4 kJ/mol)

| conformer | shape | energy above the lowest (kJ/mol) |
| --- | --- | --- |
| 1 | C1-O2-C3-O4 1°; O2-C3-N5-O6 7°; C3-N5-O6-C7 -101°; C3-N5-C8-O9 -180°; N5-C8-O10-H17 -1°; hydrogen bond O10-H···O4 1.68 Å | 0.00 |
| 2 | C1-O2-C3-O4 1°; O2-C3-N5-O6 -174°; C3-N5-O6-C7 -91°; C3-N5-C8-O9 174°; N5-C8-O10-H17 -1° | 21.79 |
| 3 | C1-O2-C3-O4 0°; O2-C3-N5-O6 -173°; C3-N5-O6-C7 -89°; C3-N5-C8-O9 0°; N5-C8-O10-H17 -180° | 25.12 |
| 4 | C1-O2-C3-O4 1°; O2-C3-N5-O6 10°; C3-N5-O6-C7 -98°; C3-N5-C8-O9 180°; N5-C8-O10-H17 179° | 25.63 |
| 5 | C1-O2-C3-O4 0°; O2-C3-N5-O6 9°; C3-N5-O6-C7 -96°; C3-N5-C8-O9 4°; N5-C8-O10-H17 -179° | 28.64 |